Computed conformers of N#CC[C@H]1C=C[C@@H](Br)C=C1 (isolated molecules, atoms numbered as in the SMILES, hydrogens last, from a machine-learned potential, ±0.4 kJ/mol)

conformer	shape	energy above the lowest (kJ/mol)
1	C2-C3-C4-C5 174°	0.0
2	C2-C3-C4-C5 -63°	6.2